Bond lengths and angles (calculated, gas phase, atoms numbered as in the SMILES, hydrogens last):

**CC(C)(C)C/C=C/CC(N)=O**

bond: length (Å)
- C1-C2: 1.526
- C2-C3: 1.527
- C2-C4: 1.527
- C2-C5: 1.541
- C5-C6: 1.496
- C6=C7: 1.335
- C7-C8: 1.496
- C8-C9: 1.524
- C9-N10: 1.357
- C9=O11: 1.215
- C1-H12: 1.091
- C1-H13: 1.092
- C1-H14: 1.091
- C3-H15: 1.091
- C3-H16: 1.091
- C3-H17: 1.091
- C4-H18: 1.091
- C4-H19: 1.091
- C4-H20: 1.090
- C5-H21: 1.095
- C5-H22: 1.093
- C6-H23: 1.086
- C7-H24: 1.086
- C8-H25: 1.089
- C8-H26: 1.092
- N10-H27: 1.003
- N10-H28: 1.002

angle: value (degrees)
- C1-C2-C3: 109.3
- C1-C2-C4: 109.5
- C1-C2-C5: 110.3
- C3-C2-C4: 109.1
- C3-C2-C5: 108.0
- C4-C2-C5: 110.6
- C2-C5-C6: 115.0
- C5-C6-C7: 124.3
- C6-C7-C8: 124.3
- C7-C8-C9: 115.1
- C8-C9-N10: 115.4
- C8-C9-O11: 121.9
- N10-C9-O11: 122.7

**CC(C)(C)C/C=C/CC=O**

bond: length (Å)
- C1-C2: 1.526
- C2-C3: 1.527
- C2-C4: 1.526
- C2-C5: 1.541
- C5-C6: 1.496
- C6=C7: 1.334
- C7-C8: 1.501
- C8-C9: 1.509
- C9=O10: 1.206
- C1-H11: 1.091
- C1-H12: 1.091
- C1-H13: 1.090
- C3-H14: 1.091
- C3-H15: 1.090
- C3-H16: 1.091
- C4-H17: 1.091
- C4-H18: 1.091
- C4-H19: 1.091
- C5-H20: 1.093
- C5-H21: 1.095
- C6-H22: 1.086
- C7-H23: 1.086
- C8-H24: 1.093
- C8-H25: 1.089
- C9-H26: 1.106

angle: value (degrees)
- C1-C2-C3: 109.7
- C1-C2-C4: 109.3
- C1-C2-C5: 110.2
- C3-C2-C4: 109.1
- C3-C2-C5: 110.6
- C4-C2-C5: 107.9
- C2-C5-C6: 115.0
- C5-C6-C7: 124.3
- C6-C7-C8: 124.3
- C7-C8-C9: 109.7
- C8-C9-O10: 124.5

**CC(C)(C)C/C=C/CCc1ccccc1**

bond: length (Å)
- C1-C2: 1.526
- C2-C3: 1.527
- C2-C4: 1.526
- C2-C5: 1.542
- C5-C6: 1.496
- C6=C7: 1.333
- C7-C8: 1.496
- C8-C9: 1.536
- C9-C10: 1.507
- C10:C11: 1.393
- C11:C12: 1.392
- C12:C13: 1.389
- C13:C14: 1.392
- C14:C15: 1.389
- C15:C10: 1.397
- C1-H16: 1.091
- C1-H17: 1.090
- C1-H18: 1.092
- C3-H19: 1.090
- C3-H20: 1.092
- C3-H21: 1.091
- C4-H22: 1.091
- C4-H23: 1.091
- C4-H24: 1.091
- C5-H25: 1.093
- C5-H26: 1.095
- C6-H27: 1.086
- C7-H28: 1.087
- C8-H29: 1.093
- C8-H30: 1.091
- C9-H31: 1.092
- C9-H32: 1.093
- C11-H33: 1.083
- C12-H34: 1.081
- C13-H35: 1.081
- C14-H36: 1.081
- C15-H37: 1.083

angle: value (degrees)
- C1-C2-C3: 109.4
- C1-C2-C4: 109.5
- C1-C2-C5: 110.1
- C3-C2-C4: 109.2
- C3-C2-C5: 110.6
- C4-C2-C5: 108.0
- C2-C5-C6: 114.6
- C5-C6-C7: 124.9
- C6-C7-C8: 124.1
- C7-C8-C9: 112.4
- C8-C9-C10: 113.6
- C9-C10-C11: 120.8
- C9-C10-C15: 120.9
- C11-C10-C15: 118.3

**CC(C)(C)C/C=C/CF**

bond: length (Å)
- C1-C2: 1.526
- C2-C3: 1.526
- C2-C4: 1.527
- C2-C5: 1.541
- C5-C6: 1.495
- C6=C7: 1.333
- C7-C8: 1.487
- C8-F9: 1.395
- C1-H10: 1.090
- C1-H11: 1.091
- C1-H12: 1.091
- C3-H13: 1.091
- C3-H14: 1.091
- C3-H15: 1.091
- C4-H16: 1.092
- C4-H17: 1.090
- C4-H18: 1.091
- C5-H19: 1.093
- C5-H20: 1.095
- C6-H21: 1.086
- C7-H22: 1.085
- C8-H23: 1.090
- C8-H24: 1.089

angle: value (degrees)
- C1-C2-C3: 109.4
- C1-C2-C4: 109.7
- C1-C2-C5: 110.1
- C3-C2-C4: 109.1
- C3-C2-C5: 107.9
- C4-C2-C5: 110.7
- C2-C5-C6: 114.8
- C5-C6-C7: 124.4
- C6-C7-C8: 123.1
- C7-C8-F9: 110.0

**CC(C)(C)C/C=C/CN[N+](=O)[O-]**

bond: length (Å)
- C1-C2: 1.526
- C2-C3: 1.528
- C2-C4: 1.526
- C2-C5: 1.542
- C5-C6: 1.496
- C6=C7: 1.332
- C7-C8: 1.502
- C8-N9: 1.453
- N9-N10: 1.386
- N10=O11: 1.221
- N10-O12: 1.215
- C1-H13: 1.091
- C1-H14: 1.091
- C1-H15: 1.091
- C3-H16: 1.091
- C3-H17: 1.090
- C3-H18: 1.092
- C4-H19: 1.091
- C4-H20: 1.091
- C4-H21: 1.090
- C5-H22: 1.093
- C5-H23: 1.095
- C6-H24: 1.086
- C7-H25: 1.085
- C8-H26: 1.091
- C8-H27: 1.088
- N9-H28: 1.010

angle: value (degrees)
- C1-C2-C3: 109.2
- C1-C2-C4: 109.5
- C1-C2-C5: 107.8
- C3-C2-C4: 109.6
- C3-C2-C5: 110.5
- C4-C2-C5: 110.2
- C2-C5-C6: 114.1
- C5-C6-C7: 124.2
- C6-C7-C8: 125.5
- C7-C8-N9: 115.3
- C8-N9-N10: 115.9
- N9-N10-O11: 115.8
- N9-N10-O12: 117.6
- O11-N10-O12: 126.6

**CC(C)C/C=C\CC(=O)N=[N+]=[N-]**

bond: length (Å)
- C1-C2: 1.524
- C2-C3: 1.523
- C2-C4: 1.535
- C4-C5: 1.496
- C5=C6: 1.335
- C6-C7: 1.510
- C7-C8: 1.506
- C8=O9: 1.205
- C8-N10: 1.426
- N10=N11: 1.250
- N11=N12: 1.123
- C1-H13: 1.092
- C1-H14: 1.090
- C1-H15: 1.091
- C2-H16: 1.095
- C3-H17: 1.090
- C3-H18: 1.091
- C3-H19: 1.090
- C4-H20: 1.092
- C4-H21: 1.094
- C5-H22: 1.086
- C6-H23: 1.082
- C7-H24: 1.087
- C7-H25: 1.090

angle: value (degrees)
- C1-C2-C3: 110.5
- C1-C2-C4: 111.5
- C3-C2-C4: 110.1
- C2-C4-C5: 112.4
- C4-C5-C6: 126.8
- C5-C6-C7: 124.4
- C6-C7-C8: 111.8
- C7-C8-O9: 125.3
- C7-C8-N10: 111.3
- O9-C8-N10: 123.4
- C8-N10-N11: 111.7
- N10-N11-N12: 175.5